**Conformers, computed (gas phase, atoms numbered as in the SMILES, hydrogens last, from a machine-learned potential, ±0.4 kJ/mol)**

C1CC[C@@H]2C[C@@H]3NCC[C@H]3CC[C@@H]2NC1:

conformer: shape, ΔE (kJ/mol)
1: differs in other angles, 0.00
2: differs in other angles, 1.20
3: differs in other angles, 1.21
4: differs in other angles, 3.45
5: differs in other angles, 8.32

C1CC[C@@H]2C[C@H]3NCC[C@@H]3CC[C@@H]2NC1:

1: differs in other angles, 0.00
2: differs in other angles, 3.02
3: differs in other angles, 10.38
4: differs in other angles, 13.72
5: differs in other angles, 15.13

C1CC[C@@H]2C[C@@H]3NCCC[C@@H]3[C@@H]2OC1:

1: C5 on C6 axial; C12 on C11 equatorial, 0.00
2: C5 on C6 axial; C12 on C11 equatorial, 7.22
3: differs in other angles, 16.51
4: differs in other angles, 18.60
5: differs in other angles, 25.41

C1CC[C@@H]2C[C@@H]3NCCC[C@@H]3[C@H]2OC1:

1: differs in other angles, 0.00
2: differs in other angles, 5.07
3: differs in other angles, 7.51
4: differs in other angles, 17.99
5: differs in other angles, 19.14

C1CC[C@@H]2C[C@@H]3NCCC[C@H]3[C@@H]2OC1:

1: C5 on C6 equatorial; C12 on C11 equatorial, 0.00
2: C5 on C6 equatorial; C12 on C11 equatorial, 6.31
3: C5 on C6 equatorial; C12 on C11 equatorial, 15.41
4: differs in other angles, 23.24
5: differs in other angles, 29.74

C1CC[C@@H]2C[C@@H]3NCCC[C@@H]3[C@H]2SC1:

1: C5 on C6 equatorial; C12 on C11 axial, 0.00
2: differs in other angles, 6.53
3: C5 on C6 axial; C12 on C11 equatorial, 12.55
4: differs in other angles, 15.61